Computed tautomers (isolated molecules, 298.15 K, ±0.4 kcal/mol):

tautomer A: tautomer B | ΔH (A to B) (kcal/mol) | ΔG (A to B) (kcal/mol)
O=C1CCCCN1O: OC1=CCCCN1O | 22.8 | 22.9
O=C1CCCCN1[N+](=O)[O-]: O=[N+]([O-])N1CCCC=C1O | 12.8 | 13.0